## Computed tautomeric equilibria (isolated molecules, 298.15 K, from a machine-learned potential, ±0.02 eV)

tautomer A: tautomer B; ΔH (A to B) (eV); ΔG (A to B) (eV)
- O=C(O)C1C=CC2=CC=NC2=C1: O=C(O)c1ccc2cc[nH]c2c1; -1.601; -1.583
- O=C(O)c1ccc2c(c1)N=CC2: O=C(O)c1ccc2cc[nH]c2c1; -0.445; -0.444
- OC(O)=c1ccc2c(c1)N=CC=2: O=C(O)c1ccc2cc[nH]c2c1; -1.869; -1.862